Conformers, computed (gas phase, atoms numbered as in the SMILES, hydrogens last, ±0.4 kJ/mol)

OCCc1nc2c3c(nc(Oc4cnn[nH]4)c2s1)[C@H](F)CO3:

conformer: shape, energy above the lowest (kJ/mol)
- 1: H23-O1-C2-C3 -62°; O1-C2-C3-C4 68°; C2-C3-C4-N5 -27°; N9-C10-O11-C12 2°; C10-O11-C12-C13 -177°; hydrogen bond O1-H···N5 2.12 Å; hydrogen bond N16-H···N9 2.12 Å, 0.00
- 2: H23-O1-C2-C3 -65°; O1-C2-C3-C4 66°; C2-C3-C4-N5 -19°; N9-C10-O11-C12 1°; C10-O11-C12-C13 9°; hydrogen bond O1-H···N5 2.13 Å, 7.27
- 3: H23-O1-C2-C3 76°; O1-C2-C3-C4 -68°; C2-C3-C4-N5 -89°; N9-C10-O11-C12 1°; C10-O11-C12-C13 -175°; hydrogen bond N16-H···N9 2.12 Å, 9.29
- 4: H23-O1-C2-C3 177°; O1-C2-C3-C4 178°; C2-C3-C4-N5 17°; N9-C10-O11-C12 0°; C10-O11-C12-C13 -177°; hydrogen bond N16-H···N9 2.12 Å, 11.69

OCCc1nc2ccccc2o1:

- 1: H13-O1-C2-C3 64°; O1-C2-C3-C4 -63°; C2-C3-C4-N5 12°; hydrogen bond O1-H···N5 2.14 Å, 0.00
- 2: H13-O1-C2-C3 56°; O1-C2-C3-C4 -72°; C2-C3-C4-N5 -121°, 11.26
- 3: H13-O1-C2-C3 178°; O1-C2-C3-C4 179°; C2-C3-C4-N5 0°, 13.07
- 4: H13-O1-C2-C3 -69°; O1-C2-C3-C4 -177°; C2-C3-C4-N5 -108°, 15.51

OCCc1nc2ccncc2c2cc(B(O)O)ccc12:

- 1: H21-O1-C2-C3 -65°; O1-C2-C3-C4 65°; C2-C3-C4-N5 -6°; C13-C14-B15-O16 0°; C14-B15-O16-H30 180°; hydrogen bond O1-H···N5 2.11 Å, 0.00
- 2: H21-O1-C2-C3 65°; O1-C2-C3-C4 -65°; C2-C3-C4-N5 6°; C13-C14-B15-O16 1°; C14-B15-O16-H30 180°; hydrogen bond O1-H···N5 2.10 Å, 5.54
- 3: H21-O1-C2-C3 66°; O1-C2-C3-C4 178°; C2-C3-C4-N5 97°; C13-C14-B15-O16 0°; C14-B15-O16-H30 -179°, 19.65

OCCc1nc[nH]n1:

- 1: H9-O1-C2-C3 -52°; O1-C2-C3-C4 68°; C2-C3-C4-N5 -43°; hydrogen bond O1-H···N5 2.06 Å, 0.00
- 2: H9-O1-C2-C3 64°; O1-C2-C3-C4 -65°; C2-C3-C4-N5 -165°; hydrogen bond O1-H···N8 2.14 Å, 3.05
- 3: H9-O1-C2-C3 178°; O1-C2-C3-C4 -177°; C2-C3-C4-N5 64°, 12.80
- 4: H9-O1-C2-C3 70°; O1-C2-C3-C4 179°; C2-C3-C4-N5 72°, 12.92
- 5: H9-O1-C2-C3 169°; O1-C2-C3-C4 -66°; C2-C3-C4-N5 -55°, 13.42

OCCc1ncc2nc(/N=N/c3ccccn3)ccc2c1CCO:

- 1: H25-O1-C2-C3 64°; O1-C2-C3-C4 -69°; C2-C3-C4-N5 16°; N8-C9-N10-N11 -178°; N10-N11-C12-C13 -3°; hydrogen bond O1-H···N5 2.07 Å, 0.00
- 2: H25-O1-C2-C3 -54°; O1-C2-C3-C4 73°; C2-C3-C4-N5 -40°; N8-C9-N10-N11 -174°; N10-N11-C12-C13 -8°; hydrogen bond O1-H···N5 2.02 Å, 0.05
- 3: H25-O1-C2-C3 171°; O1-C2-C3-C4 -69°; C2-C3-C4-N5 -79°; N8-C9-N10-N11 180°; N10-N11-C12-C13 -8°, 5.41
- 4: H25-O1-C2-C3 63°; O1-C2-C3-C4 -68°; C2-C3-C4-N5 16°; N8-C9-N10-N11 172°; N10-N11-C12-C13 -164°; hydrogen bond O1-H···N5 2.05 Å, 7.78
- 5: H25-O1-C2-C3 63°; O1-C2-C3-C4 -69°; C2-C3-C4-N5 17°; N8-C9-N10-N11 -38°; N10-N11-C12-C13 -154°; hydrogen bond O1-H···N5 2.06 Å, 10.28

OCCc1nccc(Nc2conn2)c1/N=C/c1conn1:

- 1: H23-O1-C2-C3 -59°; O1-C2-C3-C4 72°; C2-C3-C4-N5 -28°; C7-C8-N9-C10 3°; C8-N9-C10-C11 -22°; hydrogen bond O1-H···N5 2.03 Å, 0.00
- 2: H23-O1-C2-C3 37°; O1-C2-C3-C4 -68°; C2-C3-C4-N5 63°; C7-C8-N9-C10 4°; C8-N9-C10-C11 -27°; hydrogen bond O1-H···N5 2.01 Å, 3.38
- 3: H23-O1-C2-C3 -59°; O1-C2-C3-C4 71°; C2-C3-C4-N5 -27°; C7-C8-N9-C10 16°; C8-N9-C10-C11 125°; hydrogen bond O1-H···N5 2.02 Å, 3.47
- 4: H23-O1-C2-C3 71°; O1-C2-C3-C4 -59°; C2-C3-C4-N5 -12°; C7-C8-N9-C10 4°; C8-N9-C10-C11 -27°; hydrogen bond O1-H···N5 2.18 Å, 5.09
- 5: H23-O1-C2-C3 60°; O1-C2-C3-C4 -71°; C2-C3-C4-N5 26°; C7-C8-N9-C10 -18°; C8-N9-C10-C11 -134°; hydrogen bond O1-H···N5 2.03 Å, 6.33